# Conformers of CC(=O)C/C(O)=C\C(=O)COC(C)=O, computed (isolated molecules, atoms numbered as in the SMILES, hydrogens last, machine-learned potential, ±0.1 kcal/mol)

conformer,shape,energy above the lowest (kcal/mol)
1,C1-C2-C4-C5 -152°; C2-C4-C5-O6 -35°; C4-C5-O6-H20 16°; C5-C7-C8-O9 8°; C7-C8-C10-O11 180°; hydrogen bond O6-H···O3 1.75 Å,0.00
2,C1-C2-C4-C5 165°; C2-C4-C5-O6 18°; C4-C5-O6-H20 -8°; C5-C7-C8-O9 0°; C7-C8-C10-O11 179°; hydrogen bond O6-H···O3 1.71 Å,0.16
3,C1-C2-C4-C5 -140°; C2-C4-C5-O6 -45°; C4-C5-O6-H20 18°; C5-C7-C8-O9 -8°; C7-C8-C10-O11 -20°; hydrogen bond O6-H···O3 1.80 Å,1.07
4,C1-C2-C4-C5 169°; C2-C4-C5-O6 9°; C4-C5-O6-H20 -2°; C5-C7-C8-O9 -2°; C7-C8-C10-O11 -8°; hydrogen bond O6-H···O3 1.70 Å,1.57